**Binding of pairs of molecules (computed, gas phase, best geometry found, against the relaxed molecules far apart, from a machine-learned potential, ±0.1 kcal/mol)**

pair: binding energy (kcal/mol) | closest contact
C=CCC#N with acetonitrile (CC#N): 6.0 | N···H 2.49 Å